Conformers of C=CC/C=C/O[C@H](C=C)NC(C)=O (computed, gas phase, atoms numbered as in the SMILES, hydrogens last, machine-learned potential, ±0.4 kJ/mol)

conformer,shape,relative energy (kJ/mol)
1,C1-C2-C3-C4 -117°; C2-C3-C4-C5 -115°; C4-C5-O6-C7 2°; C5-O6-C7-C8 -163°; O6-C7-C8-C9 -139°,0.0
2,C1-C2-C3-C4 117°; C2-C3-C4-C5 115°; C4-C5-O6-C7 -162°; C5-O6-C7-C8 -170°; O6-C7-C8-C9 -143°,0.9
3,C1-C2-C3-C4 -123°; C2-C3-C4-C5 115°; C4-C5-O6-C7 -162°; C5-O6-C7-C8 -171°; O6-C7-C8-C9 -1°,2.6
4,C1-C2-C3-C4 -118°; C2-C3-C4-C5 -115°; C4-C5-O6-C7 1°; C5-O6-C7-C8 -164°; O6-C7-C8-C9 127°,2.7
5,C1-C2-C3-C4 -119°; C2-C3-C4-C5 -119°; C4-C5-O6-C7 -167°; C5-O6-C7-C8 -171°; O6-C7-C8-C9 126°,4.2